**Calculated electron affinities of radicals (gas phase, 298.15 K, machine-learned potential, ±0.5 kcal/mol)**

radical: anion | electron affinity (kcal/mol)
CSCOC(=O)[CH]C#N: CSCOC(=O)[CH-]C#N | 70.7
CSCOC(=O)[CH]C=O: CSCOC(=O)[CH-]C=O | 72.1